Enthalpies of isomers, calculated (isolated molecules, 298.15 K)

C6H4F3NO2 (±2 kJ/mol):

| isomer | enthalpy above the lowest of these (kJ/mol) |
| --- | --- |
| N#CCC(=O)C(=O)CC(F)(F)F | 0.0 |
| N#CCC(=O)/C=C/OC(F)(F)F | 33.1 |
| N#CC(=O)/C=C/[C@H](O)C(F)(F)F | 58.3 |
| N#C/C=C/[C@H](C=O)OC(F)(F)F | 63.3 |
| O=c1ccn(OC(F)(F)F)cc1 | 137.3 |
| C#CCC(=O)O/N=C/C(F)(F)F | 280.3 |

C15H23N3O3SSi (±4 kJ/mol):

| isomer | enthalpy above the lowest of these (kJ/mol) |
| --- | --- |
| COC(=O)[C@]1(C#Cc2ccn[nH]2)CC[C@@H](S[C@@H](O)[Si](C)(C)C)N1 | 0.0 |
| C#C[C@H](C)[C@@H]1c2nncnc2C[C@H]1[Si](C)(C)[C@H](OC)S(C)(=O)=O | 157.8 |

C10H12FN (±0.9 kJ/mol):

| isomer | enthalpy above the lowest of these (kJ/mol) |
| --- | --- |
| F[C@H]1CC[C@@H](c2ccncc2)C1 | 0.0 |
| F[C@H]1CC[C@H](c2ccncc2)C1 | 1.5 |

C12H16N2 (±3 kJ/mol):

| isomer | enthalpy above the lowest of these (kJ/mol) |
| --- | --- |
| c1cc2c(cn1)[C@H]1CCNC[C@H]1CC2 | 0.0 |
| Cc1[nH]nc2c(C)c(C(C)C)ccc12 | 19.8 |
| c1cc2c(nn1)CC[C@H]1CCCC[C@@H]21 | 56.2 |
| C(=N\c1ccccc1)/[C@H]1CCCNC1 | 65.1 |
| C=CNC[C@H]1Cc2ccncc2[C@@H]1C | 71.3 |
| c1ncc2c(n1)[C@H]1CC[C@@H]1CCCC2 | 74.7 |
| c1ccc(/N=N/C2CCCCC2)cc1 | 102.1 |
| CN(C)[C@H]1C[C@H]1/C=C/c1cccnc1 | 195.0 |
| C#CNCc1ccccc1CN(C)C | 250.7 |
| C#CC[C@H](C)c1cc(C(C)C)cnn1 | 253.1 |
| C#Cn1cc2c(n1)[C@H](C(C)(C)C)CC2 | 271.4 |